Calculated reaction energies (gas phase, 298.15 K, ±0.03 eV)

reaction: type | reaction enthalpy (eV)
- COc1cncc(C)c1 + ClCl (chlorine) → COc1cc(C)cnc1Cl + Cl (hydrogen chloride): chlorination of the aromatic ring | -1.279
- COc1cncc(C)c1 + O[N+](=O)[O-] (nitric acid) → COc1cc(C)cnc1[N+](=O)[O-] + O (water): nitration of the aromatic ring with nitric acid | -1.103
- COC(=O)C(C)CCC(N)=O + O (water) → COC(=O)C(C)CCC(=O)O + N (ammonia): hydrolysis of the C(=O)-N bond | 0.078
- COC(=O)C(C)CCC(N)=O + C (methane) → CCC(N)=O + COC(=O)C(C)C: exchange of groups with methane | 0.218
- CSCC(=O)N(C)CN + O (water) → CNCN + CSCC(=O)O: hydrolysis of the C(=O)-N bond | 0.371
- CSCC(=O)N(C)CN + ClCl (chlorine) → CSC(Cl)C(=O)N(C)CN + Cl (hydrogen chloride): chlorination of a saturated carbon | -1.075
- COCCc1cccc(CN)c1 + ClCl (chlorine) → COCCc1cccc(CN)c1Cl + Cl (hydrogen chloride): chlorination of the aromatic ring | -1.320
- COCCc1cccc(CN)c1 + C (methane) → CN (methylamine) + COCCc1cccc(C)c1: exchange of groups with methane | 0.173
- O=C(O)CC1C=C1OC(F)(F)F + C (methane) → CC(=O)O (acetic acid) + CC1C=C1OC(F)(F)F: exchange of groups with methane | 0.086
- O=C(O)CC1C=C1OC(F)(F)F + Br (hydrogen bromide) → O=C(O)CC1CC1(Br)OC(F)(F)F: addition of hydrogen bromide to the C=C bond | -1.724
- O=CN1CCOC(CO)C1 → O=CC1CN(C=O)CCO1 + [H][H] (hydrogen): loss of hydrogen from the alcohol | 0.903
- O=CN1CCOC(CO)C1 + ClCl (chlorine) → O=CN1CCOC(Cl)(CO)C1 + Cl (hydrogen chloride): chlorination of a saturated carbon | -1.452